Computed isomers (gas phase, 298.15 K)

C3H7BN2O2 (±0.4 kcal/mol):

isomer               ΔH relative to the lowest isomer listed (kcal/mol)
C[C@@](N)(C#N)B(O)O  0.0
OB(O)C1=NNCC1        14.0
N/N=C/C=C\B(O)O      27.9

C8H16N2OS (±0.2 kcal/mol):

isomer                           ΔH relative to the lowest isomer listed (kcal/mol)
ON[C@@H]1C[C@H]2CCCNS[C@H]2C1    0.0
ON[C@@H]1C[C@@H]2CCCNS[C@@H]2C1  0.6
ON[C@@H]1C[C@H]2CCCNS[C@@H]2C1   2.0
ON[C@@H]1C[C@@H]2CCCNS[C@H]2C1   2.1

C5H11BO2 (±0.18 kcal/mol):

isomer           ΔH relative to the lowest isomer listed (kcal/mol)
CC(C)/C=C/B(O)O  0.0
CC(C)/C=C\B(O)O  1.7